Computed reaction energies (isolated molecules, 298.15 K, from a machine-learned potential, ±0.5 kcal/mol)

| reaction | reaction enthalpy (kcal/mol) | Gibbs energy of reaction (kcal/mol) | log10 K |
| --- | --- | --- | --- |
| CCF + O=CCl → O=C(Cl)CF + C (methane) | -4.7 | -2.8 | 2.1 |
| O=C(Cl)C(F)Cl + Cl (hydrogen chloride) → O=C(Cl)CF + ClCl (chlorine) | 25.2 | 24.6 | -18.1 |
| CC1C=CC=C1 + CN (methylamine) → NCC1C=CC=C1 + C (methane) | -5.1 | -3.2 | 2.3 |
| NCC1C=CCC1 → NCC1C=CC=C1 + [H][H] (hydrogen) | 24.7 | 15.8 | -11.6 |
| O=C(O)CC1=NNCC1Cl + Cl (hydrogen chloride) → O=C(O)CC1=NNCC1 + ClCl (chlorine) | 29.9 | 29.2 | -21.4 |
| O=C(O)CC1CCNN1 → O=C(O)CC1=NNCC1 + [H][H] (hydrogen) | 11.0 | 1.8 | -1.3 |
| COC1CCCC(N)C1Cl + Cl (hydrogen chloride) → COC1CCCC(N)C1 + ClCl (chlorine) | 31.4 | 30.8 | -22.6 |
| COC1CCC(Cl)C(N)C1 + Cl (hydrogen chloride) → COC1CCCC(N)C1 + ClCl (chlorine) | 32.9 | 32.1 | -23.5 |
| COOCCBr → C=COOC + Br (hydrogen bromide) | 14.5 | 4.4 | -3.2 |
| COOC(C)Br → C=COOC + Br (hydrogen bromide) | 20.0 | 9.4 | -6.9 |
| O=C(O)c1oc(S)cc1Cl + Cl (hydrogen chloride) → O=C(O)c1ccc(S)o1 + ClCl (chlorine) | 24.2 | 23.9 | -17.5 |
| CNC(=O)c1ccc(S)o1 + O (water) → O=C(O)c1ccc(S)o1 + CN (methylamine) | 9.5 | 9.1 | -6.6 |